Bond dissociation enthalpies (calculated, isolated molecules, 298.15 K, some bonds left out, ±0.02 eV)

COC(=O)c1cc(P(C)C)on1:

{"bond": "C-P", "radicals_formed": "COC(=O)c1cc([P]C)on1 + [CH3] (methyl radical)", "bond_dissociation_enthalpy_ev": 3.068}
{"bond": "C-O", "radicals_formed": "[CH3] (methyl radical) + CP(C)c1cc(C([O])=O)no1", "bond_dissociation_enthalpy_ev": 3.885}
{"bond": "C-P", "radicals_formed": "COC(=O)c1c[c]on1 + C[P]C", "bond_dissociation_enthalpy_ev": 4.092}
{"bond": "C-H", "radicals_formed": "[CH2]P(C)c1cc(C(=O)OC)no1 + [H] (hydrogen atom)", "bond_dissociation_enthalpy_ev": 4.297}
{"bond": "C-H", "radicals_formed": "[CH2]OC(=O)c1cc(P(C)C)on1 + [H] (hydrogen atom)", "bond_dissociation_enthalpy_ev": 4.316}
{"bond": "C-O", "radicals_formed": "C[O] (methoxy radical) + CP(C)c1cc([C]=O)no1", "bond_dissociation_enthalpy_ev": 4.370}
{"bond": "C-C", "radicals_formed": "CO[C]=O + CP(C)c1c[c]no1", "bond_dissociation_enthalpy_ev": 4.676}
{"bond": "C-H", "radicals_formed": "COC(=O)c1[c]c(P(C)C)on1 + [H] (hydrogen atom)", "bond_dissociation_enthalpy_ev": 5.322}

COC(=O)c1cc(S)on1:

{"bond": "S-H", "radicals_formed": "COC(=O)c1cc([S])on1 + [H] (hydrogen atom)", "bond_dissociation_enthalpy_ev": 3.425}
{"bond": "C-O", "radicals_formed": "[CH3] (methyl radical) + [O]C(=O)c1cc(S)on1", "bond_dissociation_enthalpy_ev": 3.901}
{"bond": "C-S", "radicals_formed": "COC(=O)c1c[c]on1 + [SH] (sulfanyl radical)", "bond_dissociation_enthalpy_ev": 4.059}
{"bond": "C-H", "radicals_formed": "[CH2]OC(=O)c1cc(S)on1 + [H] (hydrogen atom)", "bond_dissociation_enthalpy_ev": 4.319}
{"bond": "C-O", "radicals_formed": "C[O] (methoxy radical) + O=[C]c1cc(S)on1", "bond_dissociation_enthalpy_ev": 4.379}

COC(=O)c1cc(SC)no1:

{"bond": "C-S", "radicals_formed": "COC(=O)c1cc([S])no1 + [CH3] (methyl radical)", "bond_dissociation_enthalpy_ev": 3.177}
{"bond": "C-O", "radicals_formed": "[CH3] (methyl radical) + CSc1cc(C([O])=O)on1", "bond_dissociation_enthalpy_ev": 3.912}
{"bond": "C-S", "radicals_formed": "COC(=O)c1c[c]no1 + C[S]", "bond_dissociation_enthalpy_ev": 4.004}
{"bond": "C-H", "radicals_formed": "[CH2]Sc1cc(C(=O)OC)on1 + [H] (hydrogen atom)", "bond_dissociation_enthalpy_ev": 4.164}
{"bond": "C-H", "radicals_formed": "[CH2]OC(=O)c1cc(SC)no1 + [H] (hydrogen atom)", "bond_dissociation_enthalpy_ev": 4.321}
{"bond": "C-O", "radicals_formed": "C[O] (methoxy radical) + CSc1cc([C]=O)on1", "bond_dissociation_enthalpy_ev": 4.391}
{"bond": "C-C", "radicals_formed": "CO[C]=O + CSc1c[c]on1", "bond_dissociation_enthalpy_ev": 4.755}
{"bond": "C-H", "radicals_formed": "COC(=O)c1[c]c(SC)no1 + [H] (hydrogen atom)", "bond_dissociation_enthalpy_ev": 5.324}

COC(=O)c1ccno1:

{"bond": "C-O", "radicals_formed": "[CH3] (methyl radical) + [O]C(=O)c1ccno1", "bond_dissociation_enthalpy_ev": 3.916}
{"bond": "C-H", "radicals_formed": "[CH2]OC(=O)c1ccno1 + [H] (hydrogen atom)", "bond_dissociation_enthalpy_ev": 4.323}
{"bond": "C-O", "radicals_formed": "C[O] (methoxy radical) + O=[C]c1ccno1", "bond_dissociation_enthalpy_ev": 4.394}
{"bond": "C-C", "radicals_formed": "CO[C]=O + [c]1ccno1", "bond_dissociation_enthalpy_ev": 4.776}
{"bond": "C-H", "radicals_formed": "COC(=O)c1c[c]no1 + [H] (hydrogen atom)", "bond_dissociation_enthalpy_ev": 5.100}
{"bond": "C-H", "radicals_formed": "COC(=O)c1[c]cno1 + [H] (hydrogen atom)", "bond_dissociation_enthalpy_ev": 5.313}